# Bond dissociation enthalpies (computed, isolated molecules, 298.15 K, some bonds left out, from a machine-learned potential, ±1.8 kJ/mol)

## C=CCN1C=CCC1

bond  radicals formed                         bond dissociation enthalpy (kJ/mol)
C-H   C=CCN1C=[C]CC1 + [H] (hydrogen atom)    488.2
C-H   C=CCN1[C]=CCC1 + [H] (hydrogen atom)    481.5
C-H   [CH]=CCN1C=CCC1 + [H] (hydrogen atom)   465.7
C-H   C=[C]CN1C=CCC1 + [H] (hydrogen atom)    457.3
C-C   [CH]=C (vinyl radical) + [CH2]N1C=CCC1  382.8
C-H   C=CCN1[CH]CC=C1 + [H] (hydrogen atom)   377.7
C-H   C=CCN1C=C[CH]C1 + [H] (hydrogen atom)   340.6
C-H   C=C[CH]N1C=CCC1 + [H] (hydrogen atom)   330.7
C-N   [CH2]C=C (allyl radical) + C1=C[N]CC1   214.1

## C#CCB(C)C

bond  radicals formed                      bond dissociation enthalpy (kJ/mol)
C-H   [C]#CCB(C)C + [H] (hydrogen atom)    552.3
C-C   [C]#C + [CH2]B(C)C                   502.8
C-B   C#CC[B]C + [CH3] (methyl radical)    437.9
C-H   C#CCB([CH2])C + [H] (hydrogen atom)  402.0
C-B   C#C[CH2] + C[B]C                     388.3